Proton affinities (computed, isolated molecules, 298.15 K, ±0.6 kcal/mol)

**COc1ccc(C(O)C=CC(=O)C(=O)O)cc1**

| ion formed | atom | proton affinity (kcal/mol) |
| --- | --- | --- |
| COc1ccc(C(O)C=CC(=[OH+])C(=O)O)cc1 | O | 206.3 |
| COc1ccc(C(O)C=CC(=O)C(O)=[OH+])cc1 | O | 195.1 |
| C[OH+]c1ccc(C(O)C=CC(=O)C(=O)O)cc1 | O | 185.4 |

**CS(=O)C=CC(O)CC#N**

| ion formed | atom | proton affinity (kcal/mol) |
| --- | --- | --- |
| CS(=[OH+])C=CC(O)CC#N | O | 215.7 |
| CS(=O)C=CC(O)CC#[NH+] | N | 191.0 |

**CC(=O)OC(S)NC(=O)c1ccccc1**

| ion formed | atom | proton affinity (kcal/mol) |
| --- | --- | --- |
| CC(=O)OC(S)NC(=[OH+])c1ccccc1 | O | 218.7 |